A relaxed molecule: calculated positions (Å); atoms in no particular order

atom,x (Å),y (Å),z (Å)
H1,0.025,0.522,1.886
C2,0.353,-0.809,0.067
H3,-2.251,-1.220,1.062
F4,3.096,0.901,-1.937
C5,-2.594,-0.238,1.384
H6,0.792,-1.566,0.713
S7,-1.778,1.026,0.403
C8,-0.088,0.498,0.800
H9,-2.382,-0.072,2.440
H10,-3.660,-0.137,1.199
C11,2.328,-0.193,-1.712
C12,0.963,1.209,-0.017
F13,3.154,-1.202,-1.317
O14,-2.010,0.677,-1.018
H15,-0.423,-1.238,-0.567
H16,1.269,2.242,-0.079
C17,1.335,0.091,-0.649
H18,1.874,-0.490,-2.656

Bonds of each atom but hydrogen, with their lengths:
C2: H6 1.088, C8 1.562, H15 1.090, C17 1.512
F4: C11 1.355
C5: H3 1.089, S7 1.796, H9 1.090, H10 1.087
S7: C5 1.796, C8 1.815, O14 1.482
C8: H1 1.092, C2 1.562, S7 1.815, C12 1.509
C11: F4 1.355, F13 1.362, C17 1.482, H18 1.089
C12: C8 1.509, H16 1.079, C17 1.337
F13: C11 1.362
O14: S7 1.482
C17: C2 1.512, C11 1.482, C12 1.337

Double bonds: S7=O14, C12=C17

SMILES: C[S@](=O)[C@@H]1C=C(C(F)F)C1

Atoms in the order of the SMILES: C5, S7, O14, C8, C12, C17, C11, F13, F4, C2